**Computed conformers of CC[C@H]1CCC[C@@H](S)C1 (gas phase, atoms numbered as in the SMILES, hydrogens last, ±0.1 kcal/mol)**

conformer	shape	relative energy (kcal/mol)
1	C1-C2-C3-C4 173°; C6-C7-S8-H23 63°; C2 on C3 equatorial; S8 on C7 equatorial	0.00
2	C1-C2-C3-C4 63°; C6-C7-S8-H23 63°; C2 on C3 equatorial; S8 on C7 equatorial	0.01
3	C1-C2-C3-C4 174°; C6-C7-S8-H23 -59°; C2 on C3 equatorial; S8 on C7 equatorial	0.21
4	C1-C2-C3-C4 63°; C6-C7-S8-H23 -58°; C2 on C3 equatorial; S8 on C7 equatorial	0.21
5	C1-C2-C3-C4 -63°; C6-C7-S8-H23 62°; C2 on C3 equatorial; S8 on C7 equatorial	0.82